**Conformers, calculated (gas phase, atoms numbered as in the SMILES, hydrogens last, from a machine-learned potential, ±0.1 kcal/mol)**

C[C@@H]1O[C@H]1OC(F)(F)F

conformer	shape	relative energy (kcal/mol)
1	O3-C4-O5-C6 -92°; C4-O5-C6-F7 -62°	0.00
2	O3-C4-O5-C6 167°; C4-O5-C6-F7 -59°	0.98

C[Si](C)(C)[C@@H]1CCN[C@@H](F)C1

conformer	shape	relative energy (kcal/mol)
1	C1-Si2-C5-C6 61°; Si2 on C5 equatorial; F10 on C9 axial	0.00
2	C1-Si2-C5-C6 -64°	2.31
3	C1-Si2-C5-C6 -167°; Si2 on C5 axial; F10 on C9 equatorial	2.65
4	C1-Si2-C5-C6 68°	2.86
5	C1-Si2-C5-C6 71°	3.94

CS[C@@H]1N[C@@H]1[SiH3]

conformer	shape	relative energy (kcal/mol)
1	C1-S2-C3-N4 -74°	0.00
2	C1-S2-C3-N4 159°	0.70

CS[C@@H]1N[C@H]1[SiH3]

conformer	shape	relative energy (kcal/mol)
1	C1-S2-C3-N4 -81°	0.00
2	C1-S2-C3-N4 -73°	0.99
3	C1-S2-C3-N4 146°	1.34

CC(=O)OCC#CCC(C)(C)C

conformer	shape	relative energy (kcal/mol)
1	C1-C2-O4-C5 -176°; C2-O4-C5-C6 75°; C7-C8-C9-C10 180°	0.00
2	C1-C2-O4-C5 -176°; C2-O4-C5-C6 75°; C7-C8-C9-C10 -60°	0.03
3	C1-C2-O4-C5 180°; C2-O4-C5-C6 -179°; C7-C8-C9-C10 180°	0.50
4	C1-C2-O4-C5 -180°; C2-O4-C5-C6 179°; C7-C8-C9-C10 61°	0.53
5	C1-C2-O4-C5 180°; C2-O4-C5-C6 -179°; C7-C8-C9-C10 180°	0.64

CC(=O)N(C(=O)n1ccc([N+](=O)[O-])n1)[Si](C)(C)C

conformer	shape	relative energy (kcal/mol)
1	C1-C2-N4-C5 -3°; C2-N4-C5-O6 -42°; N4-C5-N7-C8 165°; C9-C10-N11-O12 -176°; C2-N4-Si15-C16 164°	0.00
2	C1-C2-N4-C5 -6°; C2-N4-C5-O6 126°; N4-C5-N7-C8 171°; C9-C10-N11-O12 3°; C2-N4-Si15-C16 61°	2.24
3	C1-C2-N4-C5 -7°; C2-N4-C5-O6 126°; N4-C5-N7-C8 172°; C9-C10-N11-O12 -179°; C2-N4-Si15-C16 59°	2.25
4	C1-C2-N4-C5 -172°; C2-N4-C5-O6 -119°; N4-C5-N7-C8 -166°; C9-C10-N11-O12 -177°; C2-N4-Si15-C16 69°	3.69